Isomers, computed (gas phase, 298.15 K)

**C9H17NO3 (±0.6 kcal/mol)**

| isomer | ΔH relative to the lowest isomer listed (kcal/mol) |
| --- | --- |
| CN(CC(C)(C)C)C(=O)CC(=O)O | 0.0 |
| COC(=O)CC(=O)N(C)CC(C)C | 13.6 |
| CC(=O)OCN(C)C(=O)CC(C)C | 7.8 |
| CC(C)CC(=O)N(C)CCC(=O)O | 2.3 |

**C16H28 (±0.3 kcal/mol)**

| isomer | ΔH relative to the lowest isomer listed (kcal/mol) |
| --- | --- |
| C1CC[C@@H]2CCC[C@H]3CCCC[C@@H]3[C@@H]2CC1 | 0.0 |
| C1CC[C@@H]2CCC[C@@H]3CCCC[C@H]3[C@H]2CC1 | 1.7 |
| C1CC[C@@H]2CCC[C@@H]3CCCC[C@@H]3[C@H]2CC1 | 1.9 |
| C1CC[C@@H]2CCC[C@@H]3CCCC[C@H]3[C@@H]2CC1 | 3.1 |

**C6H8 (±0.3 kcal/mol)**

| isomer | ΔH relative to the lowest isomer listed (kcal/mol) |
| --- | --- |
| C=C=CCC=C | 19.7 |
| C=C/C=C/C=C | 0.0 |
| C=C=CC(=C)C | 12.3 |
| C=CCC#CC | 16.8 |
| C=C=CC1CC1 | 25.0 |

**C4H11NO3 (±0.18 kcal/mol)**

| isomer | ΔH relative to the lowest isomer listed (kcal/mol) |
| --- | --- |
| N[C@@H](O)[C@H](O)CCO | 1.2 |
| N[C@@H](O)[C@@H](O)CCO | 0.0 |

**C14H21N3 (±0.3 kcal/mol)**

| isomer | ΔH relative to the lowest isomer listed (kcal/mol) |
| --- | --- |
| Cc1nn[nH]c1/C=C/[C@@H]1CCCC[C@@H]2CC[C@@H]21 | 1.3 |
| Cc1nn[nH]c1/C=C/[C@@H]1CCCC[C@H]2CC[C@@H]21 | 0.9 |
| Cc1nn[nH]c1/C=C\[C@@H]1CCCC[C@@H]2CC[C@@H]21 | 3.3 |
| Cc1nn[nH]c1/C=C/[C@@H]1CCCC[C@@H]2CC[C@H]21 | 0.0 |

**C6H12O3Si (±0.2 kcal/mol)**

| isomer | ΔH relative to the lowest isomer listed (kcal/mol) |
| --- | --- |
| O=C(/C=C(\O)[SiH3])CCCO | 0.0 |
| O=C(/C=C(/O)[SiH3])CCCO | 3.7 |